# Conformers, calculated (isolated molecules, atoms numbered as in the SMILES, hydrogens last, ±0.4 kJ/mol)

## CC(C)c1cc(CCO)n[nH]1

| conformer | shape | relative energy (kJ/mol) |
| --- | --- | --- |
| 1 | C1-C2-C4-C5 -16°; C5-C6-C7-C8 -153°; C6-C7-C8-O9 -67°; C7-C8-O9-H24 58°; hydrogen bond O9-H···N10 2.05 Å | 0.0 |
| 2 | C1-C2-C4-C5 61°; C5-C6-C7-C8 130°; C6-C7-C8-O9 67°; C7-C8-O9-H24 -49°; hydrogen bond O9-H···N10 2.04 Å | 1.0 |
| 3 | C1-C2-C4-C5 55°; C5-C6-C7-C8 -84°; C6-C7-C8-O9 61°; C7-C8-O9-H24 -58° | 7.1 |
| 4 | C1-C2-C4-C5 -123°; C5-C6-C7-C8 -85°; C6-C7-C8-O9 61°; C7-C8-O9-H24 -58° | 7.9 |
| 5 | C1-C2-C4-C5 56°; C5-C6-C7-C8 -78°; C6-C7-C8-O9 177°; C7-C8-O9-H24 64° | 12.4 |

## COC(=O)c1cnc(C(F)(F)F)n1CCO

| conformer | shape | relative energy (kJ/mol) |
| --- | --- | --- |
| 1 | C1-O2-C3-O4 -1°; O2-C3-C5-C6 -3°; N7-C8-C9-F10 -6°; C8-N13-C14-C15 -93°; N13-C14-C15-O16 -57°; hydrogen bond O16-H···O4 2.01 Å | 0.0 |
| 2 | C1-O2-C3-O4 -1°; O2-C3-C5-C6 -6°; N7-C8-C9-F10 115°; C8-N13-C14-C15 -105°; N13-C14-C15-O16 -138°; hydrogen bond O16-H···O4 2.20 Å | 6.3 |
| 3 | C1-O2-C3-O4 0°; O2-C3-C5-C6 3°; N7-C8-C9-F10 -4°; C8-N13-C14-C15 -102°; N13-C14-C15-O16 52° | 6.9 |
| 4 | C1-O2-C3-O4 0°; O2-C3-C5-C6 2°; N7-C8-C9-F10 -115°; C8-N13-C14-C15 96°; N13-C14-C15-O16 -177° | 10.2 |